## Torsional energies of FC(F)(F)/C=C/c1cccc(Cl)c1 (computed, gas phase, the rest relaxed at each angle, atoms numbered as in the SMILES, hydrogens last, from a machine-learned potential, ±0.1 kcal/mol)

F1-C2-C5-C6 angle (degrees),torsional energy (kcal/mol)
0,0.0
15,0.2
30,0.8
45,1.4
60,1.7
75,1.4
90,0.8
105,0.2
120,0.0
135,0.2
150,0.7
165,1.4
180,1.7
195,1.4
210,0.7
225,0.2
240,0.0
255,0.2
270,0.8
285,1.4
300,1.7
315,1.4
330,0.8
345,0.2